# Heats of reaction (computed, isolated molecules, 298.15 K, from a machine-learned potential, ±0.7 kcal/mol)

| reaction | reaction enthalpy (kcal/mol) | Gibbs energy of reaction (kcal/mol) |
| --- | --- | --- |
| CCc1ccc(C(F)(F)F)o1 + ClCl → CCc1cc(Cl)c(C(F)(F)F)o1 + Cl | -23.3 | -22.8 |
| CCc1ccc(C(F)(F)F)o1 + C → CCc1ccc(C)o1 + FC(F)F | 1.5 | -0.3 |
| CCc1ccc(C(F)(F)F)o1 + O[N+](=O)[O-] → CCc1cc([N+](=O)[O-])c(C(F)(F)F)o1 + O | -21.7 | -20.0 |
| CCc1ccc(C(F)(F)F)o1 + ClCl → FC(F)(F)c1ccc(CCCl)o1 + Cl | -27.7 | -26.9 |
| CCc1ccc(C(F)(F)F)o1 + O[N+](=O)[O-] → CCc1oc(C(F)(F)F)cc1[N+](=O)[O-] + O | -26.5 | -25.0 |
| CCc1ccc(C(F)(F)F)o1 + ClCl → CCc1oc(C(F)(F)F)cc1Cl + Cl | -25.9 | -25.5 |
| CCc1ccc(C(F)(F)F)o1 + ClCl → CC(Cl)c1ccc(C(F)(F)F)o1 + Cl | -27.9 | -27.1 |
| CCc1ccc(CC)o1 + ClCl → CCc1ccc(CCCl)o1 + Cl | -28.6 | -28.2 |
| CCc1ccc(CC)o1 + C → CC + CCc1ccc(C)o1 | 2.4 | 1.6 |
| CCc1ccc(CC)o1 + ClCl → CCc1cc(Cl)c(CC)o1 + Cl | -27.4 | -27.0 |
| CCc1ccc(CC)o1 + ClCl → CCc1ccc(C(C)Cl)o1 + Cl | -29.4 | -28.7 |
| CCc1ccc(CC)o1 + O[N+](=O)[O-] → CCc1cc([N+](=O)[O-])c(CC)o1 + O | -29.7 | -28.2 |
| CCc1ccc(F)o1 + O[N+](=O)[O-] → CCc1cc([N+](=O)[O-])c(F)o1 + O | -25.0 | -23.7 |
| CCc1ccc(F)o1 + ClCl → CCc1oc(F)cc1Cl + Cl | -26.6 | -26.2 |
| CCc1ccc(F)o1 + O[N+](=O)[O-] → CCc1oc(F)cc1[N+](=O)[O-] + O | -27.7 | -26.2 |
| CCc1ccc(F)o1 + ClCl → CCc1cc(Cl)c(F)o1 + Cl | -24.4 | -24.0 |
| CCc1ccc(F)o1 + C → CC + Cc1ccc(F)o1 | 2.4 | 1.7 |
| CCc1ccc(F)o1 + ClCl → Fc1ccc(CCCl)o1 + Cl | -28.1 | -27.8 |
| CCc1ccc(F)o1 + ClCl → CC(Cl)c1ccc(F)o1 + Cl | -28.8 | -28.1 |
| CCc1ccc(S(C)(=O)=O)o1 + C → CC + Cc1ccc(S(C)(=O)=O)o1 | 2.5 | 1.6 |
| CCc1ccc(S(C)(=O)=O)o1 + O[N+](=O)[O-] → CCc1oc(S(C)(=O)=O)cc1[N+](=O)[O-] + O | -26.1 | -24.5 |
| CCc1ccc(S(C)(=O)=O)o1 + ClCl → CCc1oc(S(C)(=O)=O)cc1Cl + Cl | -25.9 | -25.4 |
| CCc1ccc(S(C)(=O)=O)o1 + ClCl → CC(Cl)c1ccc(S(C)(=O)=O)o1 + Cl | -28.2 | -27.3 |
| CCc1ccc(S(C)(=O)=O)o1 + ClCl → CCc1cc(Cl)c(S(C)(=O)=O)o1 + Cl | -23.7 | -23.0 |
| CCc1ccc(S(C)(=O)=O)o1 + ClCl → CS(=O)(=O)c1ccc(CCCl)o1 + Cl | -27.9 | -26.9 |
| CCc1ccc(S(C)(=O)=O)o1 + O[N+](=O)[O-] → CCc1cc([N+](=O)[O-])c(S(C)(=O)=O)o1 + O | -21.5 | -19.7 |
| CCc1ccc(SC)o1 + OO → CCc1ccc(S(C)=O)o1 + O | -47.4 | -45.8 |
| CCc1ccc(SC)o1 + ClCl → CCc1cc(Cl)c(SC)o1 + Cl | -26.6 | -26.1 |
| CCc1ccc(SC)o1 + O[N+](=O)[O-] → CCc1oc(SC)cc1[N+](=O)[O-] + O | -27.8 | -26.0 |
| CCc1ccc(SC)o1 + C → CC + CSc1ccc(C)o1 | 3.7 | 3.2 |
| CCc1ccc(SC)o1 + ClCl → CSc1ccc(CCCl)o1 + Cl | -27.1 | -26.4 |
| CCc1ccc(SC)o1 + ClCl → CCc1ccc(SCCl)o1 + Cl | -27.0 | -26.1 |
| CCc1ccc(SC)o1 + ClCl → CCc1oc(SC)cc1Cl + Cl | -26.9 | -26.5 |
| CCc1ccc(SC)o1 + O[N+](=O)[O-] → CCc1cc([N+](=O)[O-])c(SC)o1 + O | -28.6 | -26.7 |
| CN(C)c1ccc(C#N)o1 + ClCl → CN(C)c1cc(Cl)c(C#N)o1 + Cl | -25.8 | -25.4 |
| CN(C)c1ccc(C#N)o1 + O → CN(C)c1ccc(C(N)=O)o1 | -20.9 | -9.7 |
| CN(C)c1ccc(C#N)o1 + ClCl → CN(C)c1oc(C#N)cc1Cl + Cl | -23.2 | -22.7 |
| CN(C)c1ccc(C#N)o1 + O[N+](=O)[O-] → CN(C)c1oc(C#N)cc1[N+](=O)[O-] + O | -25.0 | -23.8 |
| CN(C)c1ccc(C#N)o1 + ClCl → CN(CCl)c1ccc(C#N)o1 + Cl | -31.6 | -30.7 |
| CN(C)c1ccc(C#N)o1 + C → C#N + Cc1ccc(N(C)C)o1 | 6.5 | 6.2 |
| CN(C)c1ccc(C#N)o1 + O[N+](=O)[O-] → CN(C)c1cc([N+](=O)[O-])c(C#N)o1 + O | -23.5 | -22.3 |
| CN(C)c1ccc(C(N)=O)o1 + ClCl → CN(C)c1oc(C(N)=O)cc1Cl + Cl | -23.9 | -23.8 |
| CN(C)c1ccc(C(N)=O)o1 + O → CN(C)c1ccc(C(=O)O)o1 + N | 1.9 | 2.2 |
| CN(C)c1ccc(C(N)=O)o1 + ClCl → CN(CCl)c1ccc(C(N)=O)o1 + Cl | -32.0 | -31.1 |
| CN(C)c1ccc(C(N)=O)o1 + C → Cc1ccc(N(C)C)o1 + NC=O | 9.3 | 7.0 |
| CN(C)c1ccc(C(N)=O)o1 + ClCl → CN(C)c1cc(Cl)c(C(N)=O)o1 + Cl | -25.5 | -25.6 |
| CN(C)c1ccc(C(N)=O)o1 + O[N+](=O)[O-] → CN(C)c1cc([N+](=O)[O-])c(C(N)=O)o1 + O | -25.3 | -23.5 |
| CN(C)c1ccc(C(N)=O)o1 + O[N+](=O)[O-] → CN(C)c1oc(C(N)=O)cc1[N+](=O)[O-] + O | -26.0 | -25.0 |
| CN(C)c1ccc(CN)o1 + ClCl → CN(CCl)c1ccc(CN)o1 + Cl | -33.0 | -32.2 |
| CN(C)c1ccc(CN)o1 + ClCl → CN(C)c1oc(CN)cc1Cl + Cl | -23.7 | -23.4 |
| CN(C)c1ccc(CN)o1 + ClCl → CN(C)c1ccc(C(N)Cl)o1 + Cl | -33.5 | -32.6 |
| CN(C)c1ccc(CN)o1 + ClCl → CN(C)c1cc(Cl)c(CN)o1 + Cl | -27.5 | -27.2 |
| CN(C)c1ccc(CN)o1 + C → CN + Cc1ccc(N(C)C)o1 | 4.1 | 2.2 |
| CN(C)c1ccc(CN)o1 + O[N+](=O)[O-] → CN(C)c1oc(CN)cc1[N+](=O)[O-] + O | -28.2 | -26.8 |
| CN(C)c1ccc(CN)o1 + O[N+](=O)[O-] → CN(C)c1cc([N+](=O)[O-])c(CN)o1 + O | -29.9 | -28.3 |